## Bond dissociation enthalpies, calculated (gas phase, 298.15 K, ±0.02 eV)

### CN(C)c1cocc1F

bond	radicals formed	bond dissociation enthalpy (eV)
C-N	[CH3] + C[N]c1cocc1F	3.028
C-N	C[N]C + Fc1[c]coc1	4.383
C-F	CN(C)c1[c]coc1 + [F]	5.464
C-H	[CH2]N(C)c1cocc1F + [H]	4.023
C-H	CN(C)c1[c]occ1F + [H]	5.110
C-H	CN(C)c1co[c]c1F + [H]	5.253

### CN(C)c1cocc1N

bond	radicals formed	bond dissociation enthalpy (eV)
C-N	[CH3] + C[N]c1cocc1N	2.875
C-N	C[N]C + Nc1[c]coc1	4.385
C-N	CN(C)c1[c]coc1 + [NH2]	4.645
C-H	[CH2]N(C)c1cocc1N + [H]	4.028
C-H	CN(C)c1[c]occ1N + [H]	5.154
C-H	CN(C)c1co[c]c1N + [H]	5.200
N-H	CN(C)c1cocc1[NH] + [H]	3.758

### CN(C)c1cocc1S

bond	radicals formed	bond dissociation enthalpy (eV)
C-N	[CH3] + C[N]c1cocc1S	2.913
C-N	C[N]C + Sc1[c]coc1	4.403
C-S	CN(C)c1[c]coc1 + [SH]	4.071
C-H	[CH2]N(C)c1cocc1S + [H]	4.026
C-H	CN(C)c1[c]occ1S + [H]	5.159
C-H	CN(C)c1co[c]c1S + [H]	5.207
S-H	CN(C)c1cocc1[S] + [H]	3.354

### CN(C)c1cocc1S(C)(=O)=O

bond	radicals formed	bond dissociation enthalpy (eV)
C-N	[CH3] + C[N]c1cocc1S(C)(=O)=O	3.051
C-N	C[N]C + CS(=O)(=O)c1[c]coc1	4.467
C-S	CN(C)c1[c]coc1 + C[S](=O)=O	3.874
C-S	CN(C)c1cocc1[S](=O)=O + [CH3]	3.231
C-H	[CH2]N(C)c1cocc1S(C)(=O)=O + [H]	4.044
C-H	CN(C)c1[c]occ1S(C)(=O)=O + [H]	5.193
C-H	CN(C)c1co[c]c1S(C)(=O)=O + [H]	5.268
C-H	[CH2]S(=O)(=O)c1cocc1N(C)C + [H]	4.537

### COC(=O)c1ccoc1

bond	radicals formed	bond dissociation enthalpy (eV)
C-O	[CH3] + [O]C(=O)c1ccoc1	3.839
C-O	C[O] + O=[C]c1ccoc1	4.350
C-C	CO[C]=O + [c]1ccoc1	4.983
C-H	[CH2]OC(=O)c1ccoc1 + [H]	4.301
C-H	COC(=O)c1[c]coc1 + [H]	5.263
C-H	COC(=O)c1c[c]oc1 + [H]	5.225
C-H	COC(=O)c1[c]occ1 + [H]	5.237

### COC(=O)c1cocc1C

bond	radicals formed	bond dissociation enthalpy (eV)
C-O	[CH3] + Cc1cocc1C([O])=O	3.831
C-O	C[O] + Cc1cocc1[C]=O	4.332
C-C	CO[C]=O + Cc1[c]coc1	5.003
C-C	COC(=O)c1[c]coc1 + [CH3]	4.880
C-H	[CH2]OC(=O)c1cocc1C + [H]	4.297
C-H	COC(=O)c1[c]occ1C + [H]	5.215
C-H	COC(=O)c1co[c]c1C + [H]	5.228
C-H	[CH2]c1cocc1C(=O)OC + [H]	3.957

### COC(=O)c1cocc1C(=O)OC

bond	radicals formed	bond dissociation enthalpy (eV)
C-O	[CH3] + COC(=O)c1cocc1C([O])=O	3.790
C-O	C[O] + COC(=O)c1cocc1[C]=O	4.295
C-C	CO[C]=O + COC(=O)c1[c]coc1	4.824
C-H	[CH2]OC(=O)c1cocc1C(=O)OC + [H]	4.308
C-H	COC(=O)c1[c]occ1C(=O)OC + [H]	5.249

### COC(=O)c1cocc1C(C)(C)C

bond	radicals formed	bond dissociation enthalpy (eV)
C-O	[CH3] + CC(C)(C)c1cocc1C([O])=O	3.800
C-O	C[O] + CC(C)(C)c1cocc1[C]=O	4.294
C-C	CO[C]=O + CC(C)(C)c1[c]coc1	4.923
C-C	COC(=O)c1[c]coc1 + C[C](C)C	4.669
C-C	COC(=O)c1cocc1[C](C)C + [CH3]	3.462
C-H	[CH2]OC(=O)c1cocc1C(C)(C)C + [H]	4.296
C-H	COC(=O)c1[c]occ1C(C)(C)C + [H]	5.204
C-H	COC(=O)c1co[c]c1C(C)(C)C + [H]	5.200
C-H	[CH2]C(C)(C)c1cocc1C(=O)OC + [H]	4.439